Electron affinities of radicals, computed (isolated molecules, 298.15 K, ±2 kJ/mol)

| radical | anion | electron affinity (kJ/mol) |
| --- | --- | --- |
| [C]#CCOC(=O)c1cccc(C2CC2)c1 | [C-]#CCOC(=O)c1cccc(C2CC2)c1 | 323.9 |
| COC(=O)[CH]NC(=O)CBr | COC(=O)[CH-]NC(=O)CBr | 179.0 |
| COC(=O)C[N]C(=O)CBr | COC(=O)C[N-]C(=O)CBr | 320.4 |
| COC(=O)CNC(=O)[CH]Br | COC(=O)CNC(=O)[CH-]Br | 188.1 |